Enthalpies of homolysis, computed (isolated molecules, 298.15 K, some bonds left out, ±2 kJ/mol)

**CC(=O)OC1CCC1=O**

bond	radicals formed	enthalpy of homolysis (kJ/mol)
C-C	methyl radical, [CH3] + O=[C]OC1CCC1=O	401
C-O	CC([O])=O + O=C1[CH]CC1	340
C-H	[CH2]C(=O)OC1CCC1=O + hydrogen atom, [H]	415
C-H	CC(=O)O[C]1CCC1=O + hydrogen atom, [H]	373
C-H	CC(=O)OC1[CH]CC1=O + hydrogen atom, [H]	424
C-H	CC(=O)OC1C[CH]C1=O + hydrogen atom, [H]	395

**O=C(O)c1ccccc1NCC1CCCSC1**

bond	radicals formed	enthalpy of homolysis (kJ/mol)
C-O	O=[C]c1ccccc1NCC1CCCSC1 + hydroxyl radical, [OH]	456
C-C	O=[C]O + [c]1ccccc1NCC1CCCSC1	465
C-N	O=C(O)c1[c]cccc1 + [NH]CC1CCCSC1	442
C-N	[NH]c1ccccc1C(=O)O + [CH2]C1CCCSC1	320
C-C	[CH2]Nc1ccccc1C(=O)O + [CH]1CCCSC1	332
O-H	[O]C(=O)c1ccccc1NCC1CCCSC1 + hydrogen atom, [H]	462
C-H	O=C(O)c1[c]cccc1NCC1CCCSC1 + hydrogen atom, [H]	473
C-H	O=C(O)c1c[c]ccc1NCC1CCCSC1 + hydrogen atom, [H]	478
C-H	O=C(O)c1cc[c]cc1NCC1CCCSC1 + hydrogen atom, [H]	469
C-H	O=C(O)c1ccc[c]c1NCC1CCCSC1 + hydrogen atom, [H]	470
N-H	O=C(O)c1ccccc1[N]CC1CCCSC1 + hydrogen atom, [H]	378
C-H	O=C(O)c1ccccc1N[CH]C1CCCSC1 + hydrogen atom, [H]	378
C-H	O=C(O)c1ccccc1NC[C]1CCCSC1 + hydrogen atom, [H]	404
C-H	O=C(O)c1ccccc1NCC1[CH]CCSC1 + hydrogen atom, [H]	415
C-H	O=C(O)c1ccccc1NCC1C[CH]CSC1 + hydrogen atom, [H]	411
C-H	O=C(O)c1ccccc1NCC1CC[CH]SC1 + hydrogen atom, [H]	392
C-H	O=C(O)c1ccccc1NCC1[CH]SCCC1 + hydrogen atom, [H]	391

**CC(C)C(C=O)CCl**

bond	radicals formed	enthalpy of homolysis (kJ/mol)
C-C	methyl radical, [CH3] + C[CH]C(C=O)CCl	363
C-C	isopropyl radical, C[CH]C + O=C[CH]CCl	327
C-C	CC(C)[CH]CCl + formyl radical, [CH]=O	332
C-C	CC(C)[CH]C=O + [CH2]Cl	321
C-Cl	[CH2]C(C=O)C(C)C + chlorine atom, [Cl]	347
C-H	[CH2]C(C)C(C=O)CCl + hydrogen atom, [H]	422
C-H	C[C](C)C(C=O)CCl + hydrogen atom, [H]	397
C-H	CC(C)[C](C=O)CCl + hydrogen atom, [H]	365
C-H	CC(C)C([C]=O)CCl + hydrogen atom, [H]	370
C-H	CC(C)C([CH]Cl)C=O + hydrogen atom, [H]	403